Computed conformers (isolated molecules, atoms numbered as in the SMILES, hydrogens last, machine-learned potential, ±0.4 kJ/mol)

**O=C(Nc1ccc2cnncc2c1)NS(=O)(=O)[C@@H]1CCCCO1**

{"conformer": "1", "shape": "O1-C2-N3-C4 -14°; C2-N3-C4-C5 -173°; O1-C2-N14-S15 144°; C2-N14-S15-O16 179°; N14-S15-C18-C19 -176°; S15 on C18 axial; hydrogen bond N3-H···O17 1.96 Å", "delta_e_kj_per_mol": 0.00}
{"conformer": "2", "shape": "O1-C2-N3-C4 2°; C2-N3-C4-C5 -178°; O1-C2-N14-S15 -152°; C2-N14-S15-O16 -46°; N14-S15-C18-C19 179°; hydrogen bond N3-H···O16 1.93 Å", "delta_e_kj_per_mol": 12.10}
{"conformer": "3", "shape": "O1-C2-N3-C4 8°; C2-N3-C4-C5 175°; O1-C2-N14-S15 -160°; C2-N14-S15-O16 -40°; N14-S15-C18-C19 67°; hydrogen bond N3-H···O16 1.93 Å", "delta_e_kj_per_mol": 14.43}
{"conformer": "4", "shape": "O1-C2-N3-C4 -15°; C2-N3-C4-C5 -169°; O1-C2-N14-S15 147°; C2-N14-S15-O16 48°; N14-S15-C18-C19 178°; hydrogen bond N3-H···O16 1.94 Å", "delta_e_kj_per_mol": 16.74}
{"conformer": "5", "shape": "O1-C2-N3-C4 -17°; C2-N3-C4-C5 16°; O1-C2-N14-S15 149°; C2-N14-S15-O16 48°; N14-S15-C18-C19 175°; hydrogen bond N3-H···O16 1.95 Å", "delta_e_kj_per_mol": 21.06}

**O=C(Nc1ccc2ncccc2c1)NC1CCCCCC1**

{"conformer": "1", "shape": "O1-C2-N3-C4 -3°; C2-N3-C4-C5 -175°; O1-C2-N14-C15 -11°; C2-N14-C15-C16 158°", "delta_e_kj_per_mol": 0.00}
{"conformer": "2", "shape": "O1-C2-N3-C4 178°; C2-N3-C4-C5 52°; O1-C2-N14-C15 -7°; C2-N14-C15-C16 162°", "delta_e_kj_per_mol": 2.66}
{"conformer": "3", "shape": "O1-C2-N3-C4 179°; C2-N3-C4-C5 142°; O1-C2-N14-C15 11°; C2-N14-C15-C16 75°", "delta_e_kj_per_mol": 3.02}
{"conformer": "4", "shape": "O1-C2-N3-C4 3°; C2-N3-C4-C5 -17°; O1-C2-N14-C15 10°; C2-N14-C15-C16 -161°", "delta_e_kj_per_mol": 3.71}
{"conformer": "5", "shape": "O1-C2-N3-C4 3°; C2-N3-C4-C5 178°; O1-C2-N14-C15 10°; C2-N14-C15-C16 -158°", "delta_e_kj_per_mol": 4.37}